## Computed heats of reaction (gas phase, 298.15 K, from a machine-learned potential, ±2 kJ/mol)

{"reaction": "C=C(C)C1(Cl)OC1C + hydrogen chloride, Cl = C=C(C)C1OC1C + chlorine, ClCl", "heat_of_reaction_kj_per_mol": 131.1}
{"reaction": "CC(CBr)C1OC1C = C=C(C)C1OC1C + hydrogen bromide, Br", "heat_of_reaction_kj_per_mol": 62.3}
{"reaction": "C=CC1OC1C + ethane, CC = C=C(C)C1OC1C + methane, C", "heat_of_reaction_kj_per_mol": -24.4}
{"reaction": "CC1OC1C(C)(Br)CBr = C=C(C)C1OC1C + bromine, BrBr", "heat_of_reaction_kj_per_mol": 119.1}
{"reaction": "CC1OC1C(C)(C)Br = C=C(C)C1OC1C + hydrogen bromide, Br", "heat_of_reaction_kj_per_mol": 78.9}
{"reaction": "CC1OC1C(C)(C)O = C=C(C)C1OC1C + water, O", "heat_of_reaction_kj_per_mol": 62.1}
{"reaction": "C=C(C)C(O)C(C)O = C=C(C)C1OC1C + water, O", "heat_of_reaction_kj_per_mol": 88.6}
{"reaction": "CC1OC1C1(C)CC=CCC1 = C=C(C)C1OC1C + 1,3-butadiene, C=CC=C", "heat_of_reaction_kj_per_mol": 163.6}